# Conformers (calculated, isolated molecules, atoms numbered as in the SMILES, hydrogens last, ±0.1 kcal/mol)

## O/C=C(\C(F)F)n1nnnc1C(F)F

conformer: shape | relative energy (kcal/mol)
- 1: H15-O1-C2-C3 1°; C2-C3-C4-F5 111°; C2-C3-N7-N8 116°; N10-C11-C12-F13 -114° | 0.00
- 2: H15-O1-C2-C3 -1°; C2-C3-C4-F5 12°; C2-C3-N7-N8 90°; N10-C11-C12-F13 -116° | 0.55
- 3: H15-O1-C2-C3 -1°; C2-C3-C4-F5 5°; C2-C3-N7-N8 -106°; N10-C11-C12-F13 -9° | 1.84
- 4: H15-O1-C2-C3 178°; C2-C3-C4-F5 -129°; C2-C3-N7-N8 -108°; N10-C11-C12-F13 111° | 2.67
- 5: H15-O1-C2-C3 -1°; C2-C3-C4-F5 4°; C2-C3-N7-N8 -110°; N10-C11-C12-F13 -134° | 3.61

## O/C=C\[C@H](CCn1cc(C(F)(F)F)nn1)Nc1ccon1

- 1: H22-O1-C2-C3 -33°; C2-C3-C4-C5 -134°; C3-C4-C5-C6 60°; C4-C5-C6-N7 64°; C5-C6-N7-C8 -88°; hydrogen bond O1-H···N21 1.85 Å | 0.00
- 2: H22-O1-C2-C3 -35°; C2-C3-C4-C5 -134°; C3-C4-C5-C6 60°; C4-C5-C6-N7 64°; C5-C6-N7-C8 -90°; hydrogen bond O1-H···N21 1.86 Å | 0.57
- 3: H22-O1-C2-C3 -24°; C2-C3-C4-C5 -140°; C3-C4-C5-C6 174°; C4-C5-C6-N7 -59°; C5-C6-N7-C8 -67°; hydrogen bond O1-H···N21 1.86 Å | 2.04
- 4: H22-O1-C2-C3 -29°; C2-C3-C4-C5 -138°; C3-C4-C5-C6 65°; C4-C5-C6-N7 -176°; C5-C6-N7-C8 118°; hydrogen bond O1-H···N21 1.86 Å | 2.22

## O/C=C/[C@H]1CC[C@H](CCO)[C@H](C(F)F)[C@H]1/C=C/n1cccc1

- 1: H23-O1-C2-C3 0°; C2-C3-C4-C5 128°; C6-C7-C8-C9 79°; C7-C8-C9-O10 64°; C8-C9-O10-H36 -178°; C3 on C4 equatorial; C8 on C7 equatorial; C12 on C11 axial; C16 on C15 axial | 0.00
- 2: H23-O1-C2-C3 0°; C2-C3-C4-C5 121°; C6-C7-C8-C9 73°; C7-C8-C9-O10 -72°; C8-C9-O10-H36 -67°; C3 on C4 equatorial; C8 on C7 equatorial; C12 on C11 axial; C16 on C15 axial | 0.05
- 3: H23-O1-C2-C3 1°; C2-C3-C4-C5 -1°; C6-C7-C8-C9 170°; C7-C8-C9-O10 -57°; C8-C9-O10-H36 -179°; C3 on C4 equatorial; C8 on C7 equatorial; C12 on C11 axial; C16 on C15 axial | 0.29
- 4: H23-O1-C2-C3 1°; C2-C3-C4-C5 0°; C6-C7-C8-C9 66°; C7-C8-C9-O10 62°; C8-C9-O10-H36 -74°; C3 on C4 equatorial; C8 on C7 equatorial; C12 on C11 axial; C16 on C15 axial | 0.51
- 5: H23-O1-C2-C3 -179°; C2-C3-C4-C5 122°; C6-C7-C8-C9 174°; C7-C8-C9-O10 -171°; C8-C9-O10-H36 -62°; C3 on C4 equatorial; C8 on C7 equatorial; C12 on C11 axial; C16 on C15 axial | 1.02

## O/C=C/[C@H]1CC[C@H](CCO)[C@H](C(F)F)[C@@H]1/C=C/n1cccc1

- 1: H23-O1-C2-C3 0°; C2-C3-C4-C5 -4°; C6-C7-C8-C9 179°; C7-C8-C9-O10 -169°; C8-C9-O10-H36 -65°; C3 on C4 equatorial; C8 on C7 equatorial; C12 on C11 axial; C16 on C15 equatorial | 0.00
- 2: H23-O1-C2-C3 -176°; C2-C3-C4-C5 116°; C6-C7-C8-C9 76°; C7-C8-C9-O10 62°; C8-C9-O10-H36 66°; C3 on C4 equatorial; C8 on C7 equatorial; C12 on C11 axial; C16 on C15 equatorial | 0.17
- 3: H23-O1-C2-C3 180°; C2-C3-C4-C5 -2°; C6-C7-C8-C9 180°; C7-C8-C9-O10 -54°; C8-C9-O10-H36 -178°; C3 on C4 equatorial; C8 on C7 equatorial; C12 on C11 axial; C16 on C15 equatorial | 0.37
- 4: H23-O1-C2-C3 -175°; C2-C3-C4-C5 116°; C6-C7-C8-C9 76°; C7-C8-C9-O10 177°; C8-C9-O10-H36 60°; C3 on C4 equatorial; C8 on C7 equatorial; C12 on C11 axial; C16 on C15 equatorial | 1.23
- 5: H23-O1-C2-C3 -178°; C2-C3-C4-C5 -4°; C6-C7-C8-C9 171°; C7-C8-C9-O10 -170°; C8-C9-O10-H36 -170°; C3 on C4 equatorial; C8 on C7 equatorial; C12 on C11 axial; C16 on C15 equatorial | 1.35